Tautomers (computed, gas phase, 298.15 K, from a machine-learned potential, ±3 kJ/mol):

tautomer A	tautomer B	ΔH (A to B) (kJ/mol)	ΔG (A to B) (kJ/mol)
O=C(O)c1cc2cccc(C3CC3)c2[nH]1	O=C(O)C1C=c2cccc(C3CC3)c2=N1	136	136
O=C(O)c1cc2cccc(C3CC3)c2[nH]1	OC(O)=C1C=c2cccc(C3CC3)c2=N1	136	139